Computed positions (Å), molecules relaxed and distorted. Atoms in the order of the SMILES, hydrogens last

C[S@@](=O)Cc1cccc(S)c1

6.148 eV higher:
atom x y z
C1 -1.332 2.184 -1.160
S2 -0.239 1.253 -2.468
O3 1.111 1.426 -2.153
C4 -0.557 -0.309 -1.635
C5 -0.309 -0.585 -0.519
C6 -1.223 -0.899 0.706
C7 -0.898 -1.125 1.919
C8 0.532 -1.020 2.421
C9 1.543 -0.747 1.400
S10 3.157 -0.579 1.915
C11 1.088 -0.601 -0.029
H12 -2.404 1.771 -1.179
H13 -1.201 3.216 -1.383
H14 -0.784 2.029 -0.096
H15 -0.017 -0.976 -2.541
H16 -1.628 -0.797 -1.885
H17 -2.240 -0.938 0.246
H18 -1.526 -1.268 2.708
H19 0.847 -0.906 3.406
H20 3.753 -0.328 0.816
H21 1.900 -0.366 -0.736

Relaxed:
atom x y z
C1 -1.246 2.079 -1.106
S2 -0.312 1.222 -2.375
O3 1.115 1.551 -2.142
C4 -0.577 -0.484 -1.767
C5 -0.193 -0.682 -0.338
C6 -1.167 -0.893 0.637
C7 -0.799 -1.032 1.970
C8 0.535 -0.944 2.344
C9 1.514 -0.729 1.371
S10 3.193 -0.639 1.902
C11 1.149 -0.608 0.033
H12 -2.286 1.756 -1.140
H13 -1.174 3.138 -1.339
H14 -0.802 1.872 -0.134
H15 0.035 -1.080 -2.444
H16 -1.627 -0.715 -1.949
H17 -2.209 -0.954 0.352
H18 -1.555 -1.200 2.724
H19 0.818 -1.037 3.382
H20 3.688 -0.191 0.743
H21 1.898 -0.432 -0.726

Cc1ccc(COO)cc1

0.307 eV higher:
atom x y z
C1 2.212 -0.063 -2.310
C2 1.264 -0.057 -1.130
C3 0.895 1.149 -0.582
C4 0.005 1.213 0.511
C5 -0.489 0.069 1.027
C6 -1.436 0.096 2.173
O7 -2.748 0.620 1.829
O8 -3.349 -0.290 0.940
C9 -0.155 -1.148 0.495
C10 0.790 -1.226 -0.594
H11 2.912 0.762 -2.263
H12 2.793 -0.996 -2.285
H13 1.650 -0.032 -3.253
H14 1.261 2.087 -0.963
H15 -0.298 2.161 0.913
H16 -1.631 -0.907 2.622
H17 -1.086 0.766 2.983
H18 -3.081 0.033 0.088
H19 -0.528 -2.096 0.946
H20 1.049 -2.151 -1.028

Relaxed:
atom x y z
C1 2.211 -0.085 -2.308
C2 1.274 -0.042 -1.135
C3 0.876 1.176 -0.581
C4 -0.001 1.218 0.495
C5 -0.508 0.040 1.044
C6 -1.474 0.094 2.190
O7 -2.732 0.652 1.823
O8 -3.358 -0.293 0.925
C9 -0.120 -1.176 0.490
C10 0.765 -1.216 -0.583
H11 2.900 0.758 -2.290
H12 2.794 -1.004 -2.311
H13 1.659 -0.040 -3.248
H14 1.268 2.098 -0.989
H15 -0.296 2.171 0.915
H16 -1.629 -0.897 2.620
H17 -1.127 0.774 2.969
H18 -3.057 0.039 0.070
H19 -0.512 -2.096 0.902
H20 1.063 -2.171 -0.997